Conformers, calculated (isolated molecules, atoms numbered as in the SMILES, hydrogens last, from a machine-learned potential, ±0.1 kcal/mol):

OCC[C@@H]1CCC=C[C@@H]1CCl

| conformer | shape | energy above the lowest (kcal/mol) |
| --- | --- | --- |
| 1 | H12-O1-C2-C3 -180°; O1-C2-C3-C4 -173°; C2-C3-C4-C5 -55°; C8-C9-C10-Cl11 176° | 0.00 |
| 2 | H12-O1-C2-C3 179°; O1-C2-C3-C4 81°; C2-C3-C4-C5 -59°; C8-C9-C10-Cl11 178° | 0.08 |
| 3 | H12-O1-C2-C3 -61°; O1-C2-C3-C4 -171°; C2-C3-C4-C5 -56°; C8-C9-C10-Cl11 177° | 0.24 |
| 4 | H12-O1-C2-C3 -177°; O1-C2-C3-C4 -171°; C2-C3-C4-C5 -56°; C8-C9-C10-Cl11 68° | 0.59 |
| 5 | H12-O1-C2-C3 178°; O1-C2-C3-C4 81°; C2-C3-C4-C5 -60°; C8-C9-C10-Cl11 69° | 0.96 |

Oc1ccncc1C1CC1

| conformer | shape | energy above the lowest (kcal/mol) |
| --- | --- | --- |
| 1 | H11-O1-C2-C3 -175°; C6-C7-C8-C9 45° | 0.00 |
| 2 | H11-O1-C2-C3 0°; C6-C7-C8-C9 29° | 2.13 |
| 3 | H11-O1-C2-C3 0°; C6-C7-C8-C9 -144° | 2.50 |
| 4 | H11-O1-C2-C3 180°; C6-C7-C8-C9 -143° | 4.40 |

C#C[C@@H]1S[C@@H](C(F)F)[C@@H](N(CC)CCO)c2nsnc21

| conformer | shape | energy above the lowest (kcal/mol) |
| --- | --- | --- |
| 1 | S4-C5-C6-F7 -64°; C5-C9-N10-C11 94°; C9-N10-C11-C12 -135°; C9-N10-C13-C14 -57°; N10-C13-C14-O15 -61°; hydrogen bond O15-H···N17 2.04 Å | 0.00 |
| 2 | S4-C5-C6-F7 43°; C5-C9-N10-C11 87°; C9-N10-C11-C12 -151°; C9-N10-C13-C14 83°; N10-C13-C14-O15 55°; hydrogen bond O15-H···N10 2.22 Å | 0.14 |
| 3 | S4-C5-C6-F7 -55°; C5-C9-N10-C11 98°; C9-N10-C11-C12 -154°; C9-N10-C13-C14 -85°; N10-C13-C14-O15 65°; hydrogen bond O15-H···N17 1.97 Å | 0.95 |
| 4 | S4-C5-C6-F7 -178°; C5-C9-N10-C11 67°; C9-N10-C11-C12 65°; C9-N10-C13-C14 137°; N10-C13-C14-O15 -61° | 1.14 |
| 5 | S4-C5-C6-F7 -173°; C5-C9-N10-C11 66°; C9-N10-C11-C12 69°; C9-N10-C13-C14 51°; N10-C13-C14-O15 -78°; hydrogen bond O15-H···N17 2.23 Å | 2.29 |

C#C[C@@H]1S[C@H](C(F)F)[C@@H](N(CC)CCO)c2nsnc21

| conformer | shape | energy above the lowest (kcal/mol) |
| --- | --- | --- |
| 1 | S4-C5-C6-F7 55°; C5-C9-N10-C11 -75°; C9-N10-C11-C12 -64°; C9-N10-C13-C14 77°; N10-C13-C14-O15 54° | 0.00 |
| 2 | S4-C5-C6-F7 58°; C5-C9-N10-C11 76°; C9-N10-C11-C12 -152°; C9-N10-C13-C14 94°; N10-C13-C14-O15 -67° | 0.16 |
| 3 | S4-C5-C6-F7 -56°; C5-C9-N10-C11 44°; C9-N10-C11-C12 60°; C9-N10-C13-C14 -124°; N10-C13-C14-O15 59° | 0.72 |
| 4 | S4-C5-C6-F7 -60°; C5-C9-N10-C11 -140°; C9-N10-C11-C12 159°; C9-N10-C13-C14 -53°; N10-C13-C14-O15 -55° | 1.31 |
| 5 | S4-C5-C6-F7 46°; C5-C9-N10-C11 88°; C9-N10-C11-C12 -150°; C9-N10-C13-C14 79°; N10-C13-C14-O15 53°; hydrogen bond O15-H···N10 2.21 Å | 1.54 |

C#C[C@@H]1S[C@H](C(F)F)[C@H](N(CC)CCO)c2nsnc21

| conformer | shape | energy above the lowest (kcal/mol) |
| --- | --- | --- |
| 1 | S4-C5-C6-F7 62°; C5-C9-N10-C11 -67°; C9-N10-C11-C12 -65°; C9-N10-C13-C14 -137°; N10-C13-C14-O15 61° | 0.00 |
| 2 | S4-C5-C6-F7 176°; C5-C9-N10-C11 142°; C9-N10-C11-C12 -73°; C9-N10-C13-C14 142°; N10-C13-C14-O15 175° | 0.38 |
| 3 | S4-C5-C6-F7 52°; C5-C9-N10-C11 -92°; C9-N10-C11-C12 144°; C9-N10-C13-C14 60°; N10-C13-C14-O15 64°; hydrogen bond O15-H···N17 2.02 Å | 0.44 |
| 4 | S4-C5-C6-F7 -53°; C5-C9-N10-C11 -86°; C9-N10-C11-C12 123°; C9-N10-C13-C14 -156°; N10-C13-C14-O15 56°; hydrogen bond O15-H···N10 2.28 Å | 0.50 |
| 5 | S4-C5-C6-F7 -66°; C5-C9-N10-C11 -89°; C9-N10-C11-C12 152°; C9-N10-C13-C14 -115°; N10-C13-C14-O15 54° | 2.34 |

FC(F)c1nccc(C2CCC2)n1

| conformer | shape | energy above the lowest (kcal/mol) |
| --- | --- | --- |
| 1 | F1-C2-C4-N5 120°; C7-C8-C9-C10 129° | 0.00 |
| 2 | F1-C2-C4-N5 122°; C7-C8-C9-C10 143° | 1.15 |
| 3 | F1-C2-C4-N5 121°; C7-C8-C9-C10 53° | 1.33 |
| 4 | F1-C2-C4-N5 59°; C7-C8-C9-C10 142° | 1.40 |
| 5 | F1-C2-C4-N5 -59°; C7-C8-C9-C10 53° | 1.54 |